# Conformers of C#C[C@H](C=C)N/C=C/[S@](C)=O (computed, isolated molecules, atoms numbered as in the SMILES, hydrogens last, ±0.004 eV)

| conformer | shape | relative energy (eV) |
| --- | --- | --- |
| 1 | C2-C3-C4-C5 -120°; C2-C3-N6-C7 -153°; C3-N6-C7-C8 -15°; C7-C8-S9-C10 115° | 0.000 |
| 2 | C2-C3-C4-C5 -140°; C2-C3-N6-C7 -66°; C3-N6-C7-C8 -10°; C7-C8-S9-C10 115° | 0.017 |
| 3 | C2-C3-C4-C5 -2°; C2-C3-N6-C7 -69°; C3-N6-C7-C8 153°; C7-C8-S9-C10 -127° | 0.047 |
| 4 | C2-C3-C4-C5 -137°; C2-C3-N6-C7 50°; C3-N6-C7-C8 16°; C7-C8-S9-C10 116° | 0.048 |